**Dissociation curves, calculated (isolated molecules, molecules kept rigid in the shapes that they have in contact, zero with the same shapes far apart, ±0.4 kJ/mol)**

CC[C@@H](C)S and water (O), S···H

distance (Å),interaction energy (kJ/mol)
2.05,-8.5
2.25,-18.3
2.45,-20.6
2.65,-19.4
2.85,-16.9
3.15,-12.9
3.45,-9.5
3.95,-5.7
4.45,-3.5
5.45,-1.5
6.45,-0.8
8.45,-0.3

CP(C)/C=C/O and thiophene (c1ccsc1), C···S

distance (Å),interaction energy (kJ/mol)
3.55,-12.5
3.75,-21.2
3.95,-23.3
4.15,-22.0
4.35,-19.5
4.65,-15.3
4.95,-11.6
5.45,-7.2
5.95,-4.6
6.95,-1.9
7.95,-0.9
9.95,-0.3

Oc1ccn[nH]1 and hydrogen fluoride (F), N···H

distance (Å),interaction energy (kJ/mol)
1.29,-11.8
1.49,-46.6
1.69,-53.8
1.89,-50.1
2.09,-43.0
2.39,-32.0
2.69,-23.3
3.19,-13.9
3.69,-8.7
4.69,-4.0
5.69,-2.1
7.69,-0.9

CN(C[SiH3])N=O and tetrahydrofuran (C1CCOC1), Si···O

distance (Å),interaction energy (kJ/mol)
2.90,-21.7
3.10,-28.8
3.30,-30.4
3.50,-29.4
3.70,-27.3
4.00,-23.6
4.30,-19.9
4.80,-14.7
5.30,-10.7
6.30,-5.6
7.30,-3.0
9.30,-1.2